Geometry, calculated (gas phase, Å, at the energy minimum)

**CCOC[C@H]1CC[C@H](/C=C/[C@@H]2C[C@@H](N)CCO2)CC1, C16H29NO2**

Rotational constants (GHz): 1.087, 0.098, 0.095

48
C16H29NO2
C 6.7962 -2.7399 -0.8482
C 5.7696 -2.2198 -1.8239
O 4.4906 -2.3552 -1.2423
C 3.4686 -1.8966 -2.0983
C 2.1346 -1.9804 -1.3862
C 2.0675 -1.0002 -0.2030
C 1.5007 0.3422 -0.6468
C 0.0231 0.2099 -1.0796
C -0.8979 0.4720 0.0703
C -1.8165 1.4362 0.1121
C -2.7271 1.6663 1.2708
C -4.1923 1.4802 0.8878
C -5.1291 1.8215 2.0434
N -4.9835 0.8098 3.0928
C -4.7588 3.1890 2.6094
C -3.2689 3.2797 2.8876
O -2.5138 3.0034 1.7193
C -0.2364 -1.1875 -1.6747
C 1.0010 -1.7144 -2.3887
H 6.6135 -3.7897 -0.6283
H 7.7976 -2.6399 -1.2643
H 6.7490 -2.1793 0.0832
H 5.8096 -2.7792 -2.7666
H 5.9575 -1.1651 -2.0597
H 3.6679 -0.8570 -2.3972
H 3.4472 -2.5024 -3.0143
H 2.0374 -2.9994 -1.0046
H 1.4367 -1.4141 0.5867
H 3.0629 -0.8869 0.2259
H 1.5835 1.0854 0.1467
H 2.0904 0.7196 -1.4860
H -0.1791 0.9580 -1.8502
H -0.7883 -0.1834 0.9324
H -1.9373 2.1105 -0.7309
H -2.4743 0.9745 2.0821
H -4.3556 0.4505 0.5603
H -4.4123 2.1347 0.0411
H -6.1537 1.8694 1.6560
H -5.2241 -0.1044 2.7314
H -5.6236 1.0008 3.8532
H -5.3213 3.3811 3.5268
H -5.0325 3.9594 1.8864
H -2.9891 2.5793 3.6805
H -2.9918 4.2859 3.1956
H -1.0951 -1.1443 -2.3451
H -0.5041 -1.8809 -0.8720
H 0.7751 -2.6256 -2.9438
H 1.3265 -0.9738 -3.1272

**CCOCO[C@@H]1COCC[C@]1(O)Br, C8H15BrO4**

Rotational constants (GHz): 0.937, 0.503, 0.413

28
C8H15BrO4
C 2.6438 -0.8633 -2.4177
C 2.5857 -1.0007 -0.9186
O 2.1715 0.2610 -0.3737
C 1.9232 0.2058 1.0060
O 0.7005 -0.3864 1.3347
C -0.4356 0.4258 1.1050
C -1.5302 0.0666 2.1214
O -2.5703 -0.7015 1.5740
C -3.3066 -0.0005 0.5836
C -2.4215 0.8976 -0.2827
C -0.9916 0.4076 -0.3327
O -0.2770 1.2079 -1.1934
Br -0.9946 -1.4585 -1.0438
H 2.9856 -1.7970 -2.8614
H 3.3316 -0.0699 -2.7042
H 1.6559 -0.6379 -2.8159
H 3.5667 -1.2433 -0.5016
H 1.8721 -1.7695 -0.6219
H 2.6865 -0.3952 1.5003
H 1.9525 1.2399 1.3550
H -0.1473 1.4736 1.2598
H -1.9288 0.9885 2.5622
H -1.0803 -0.5297 2.9106
H -4.0891 0.6004 1.0579
H -3.7774 -0.7701 -0.0225
H -2.8128 0.9714 -1.2951
H -2.3753 1.9117 0.1240
H 0.6628 0.9658 -1.1092

**CN(C)CC(C)(C)[C@@H]1C[C@@H](/C=N/c2ccsc2)C[C@H](N)CS1, C17H29N3S2**

Rotational constants (GHz): 0.288, 0.119, 0.089

51
C17H29N3S2
C -4.0108 -0.2793 2.4659
N -3.7994 -0.8932 1.1680
C -4.2355 -2.2776 1.1902
C -2.4143 -0.7587 0.7170
C -2.2947 -0.1333 -0.6869
C -3.1329 -0.9466 -1.6712
C -2.8289 1.2971 -0.6401
C -0.8066 -0.1779 -1.1188
C 0.1674 0.3174 -0.0440
C 1.5897 0.6203 -0.5347
C 2.4090 0.9691 0.6741
N 3.5268 0.4296 0.9521
C 4.1637 0.8108 2.1467
C 5.5731 1.0142 2.2064
C 5.9956 1.3463 3.4591
S 4.7013 1.3803 4.5788
C 3.5626 0.9720 3.3694
C 2.2186 -0.4722 -1.3990
C 2.0743 -0.2676 -2.9160
N 2.6099 0.9973 -3.4097
C 0.6561 -0.4255 -3.4464
S -0.5796 0.6787 -2.7168
H -3.4207 -0.7576 3.2633
H -5.0641 -0.3513 2.7342
H -3.7421 0.7751 2.4243
H -3.6741 -2.8804 1.9212
H -5.2923 -2.3231 1.4501
H -4.1070 -2.7264 0.2080
H -1.8759 -0.1328 1.4308
H -1.9162 -1.7383 0.7197
H -2.7837 -1.9810 -1.7185
H -4.1747 -0.9460 -1.3545
H -3.0702 -0.5228 -2.6713
H -3.8522 1.2826 -0.2661
H -2.8350 1.7445 -1.6343
H -2.2346 1.9339 0.0171
H -0.5706 -1.2243 -1.3352
H 0.2272 -0.4467 0.7367
H -0.2306 1.2206 0.4262
H 1.5270 1.5425 -1.1212
H 1.9827 1.7412 1.3271
H 6.2191 0.9219 1.3474
H 6.9976 1.5671 3.7845
H 2.5252 0.8239 3.6171
H 3.2847 -0.5094 -1.1737
H 1.8202 -1.4521 -1.1180
H 2.6583 -1.0621 -3.3910
H 3.5078 1.1945 -2.9863
H 1.9880 1.7568 -3.1573
H 0.6555 -0.2022 -4.5129
H 0.3053 -1.4495 -3.3113